Enthalpies of isomers of C7H14O2 (calculated, isolated molecules, 298.15 K, machine-learned potential, ±0.19 kcal/mol)

isomer: ΔH relative to the lowest isomer listed (kcal/mol)
- CO[C@H]1CC[C@H](O)CC1: 0.0
- CO[C@H]1CC[C@@H](O)CC1: 0.4